## Computed electron affinities of radicals (gas phase, 298.15 K, from a machine-learned potential, ±2 kJ/mol)

{"radical": "CNC(=O)[CH]Br", "anion": "CNC(=O)[CH-]Br", "electron_affinity_kj_per_mol": 172}
{"radical": "C=Cc1ccc([CH]C(=O)O)cc1", "anion": "C=Cc1ccc([CH-]C(=O)O)cc1", "electron_affinity_kj_per_mol": 210}
{"radical": "O=C(O)[C]1CCCC(OP(=O)(O)O)C1", "anion": "O=C(O)[C-]1CCCC(OP(=O)(O)O)C1", "electron_affinity_kj_per_mol": 212}
{"radical": "[CH2]S(=O)(=O)c1ccncc1C(F)(F)F", "anion": "[CH2-]S(=O)(=O)c1ccncc1C(F)(F)F", "electron_affinity_kj_per_mol": 283}
{"radical": "C[N]C(=O)CBr", "anion": "C[N-]C(=O)CBr", "electron_affinity_kj_per_mol": 285}
{"radical": "C=Cc1ccc(CC([O])=O)cc1", "anion": "C=Cc1ccc(CC(=O)[O-])cc1", "electron_affinity_kj_per_mol": 348}
{"radical": "[O]P(=O)(O)OC1CCCC(C(=O)O)C1", "anion": "O=C(O)C1CCCC(OP(=O)([O-])O)C1", "electron_affinity_kj_per_mol": 463}